# Calculated conformers (gas phase, atoms numbered as in the SMILES, hydrogens last, ±0.1 kcal/mol)

## O=[N+]([O-])COCOCC1CCC1

conformer: shape | relative energy (kcal/mol)
- 1: O1-N2-C4-O5 -27°; N2-C4-O5-C6 -90°; C4-O5-C6-O7 62°; O5-C6-O7-C8 78°; C6-O7-C8-C9 177° | 0.00
- 2: O1-N2-C4-O5 28°; N2-C4-O5-C6 89°; C4-O5-C6-O7 -63°; O5-C6-O7-C8 -76°; C6-O7-C8-C9 -174° | 0.12
- 3: O1-N2-C4-O5 -8°; N2-C4-O5-C6 82°; C4-O5-C6-O7 65°; O5-C6-O7-C8 70°; C6-O7-C8-C9 177° | 0.12
- 4: O1-N2-C4-O5 11°; N2-C4-O5-C6 -83°; C4-O5-C6-O7 -64°; O5-C6-O7-C8 -69°; C6-O7-C8-C9 -172° | 0.30
- 5: O1-N2-C4-O5 22°; N2-C4-O5-C6 90°; C4-O5-C6-O7 -62°; O5-C6-O7-C8 -77°; C6-O7-C8-C9 -125° | 2.21

## CCC[C@@H](Br)CC(=O)O

- 1: C1-C2-C3-C4 180°; C2-C3-C4-Br5 67°; C3-C4-C6-C7 71°; C4-C6-C7-O8 13°; C6-C7-O9-H20 -178° | 0.00
- 2: C1-C2-C3-C4 59°; C2-C3-C4-Br5 62°; C3-C4-C6-C7 72°; C4-C6-C7-O8 13°; C6-C7-O9-H20 -178° | 0.18
- 3: C1-C2-C3-C4 176°; C2-C3-C4-Br5 64°; C3-C4-C6-C7 178°; C4-C6-C7-O8 134°; C6-C7-O9-H20 180° | 0.86
- 4: C1-C2-C3-C4 177°; C2-C3-C4-Br5 -67°; C3-C4-C6-C7 166°; C4-C6-C7-O8 -30°; C6-C7-O9-H20 178° | 0.88
- 5: C1-C2-C3-C4 -176°; C2-C3-C4-Br5 179°; C3-C4-C6-C7 84°; C4-C6-C7-O8 28°; C6-C7-O9-H20 -176° | 1.34

## N[C@@H]1CCC[C@@H](O)C1

- 1: H9-N1-C2-C3 -179°; C5-C6-O7-H19 -59°; N1 on C2 equatorial; O7 on C6 axial | 0.00
- 2: H9-N1-C2-C3 -62°; C5-C6-O7-H19 -60°; N1 on C2 axial; O7 on C6 equatorial | 0.23
- 3: H9-N1-C2-C3 -62°; C5-C6-O7-H19 60°; N1 on C2 axial; O7 on C6 equatorial | 0.51
- 4: H9-N1-C2-C3 -179°; C5-C6-O7-H19 -58°; N1 on C2 axial; O7 on C6 equatorial | 1.43
- 5: H9-N1-C2-C3 58°; C5-C6-O7-H19 -59°; N1 on C2 axial; O7 on C6 equatorial | 1.48

## N[C@@H]1CCC[C@H](O)C1

- 1: H9-N1-C2-C3 -173°; C5-C6-O7-H19 -80°; N1 on C2 axial; O7 on C6 axial; hydrogen bond O7-H···N1 1.98 Å | 0.00
- 2: H9-N1-C2-C3 61°; C5-C6-O7-H19 -177°; N1 on C2 equatorial; O7 on C6 equatorial | 2.40
- 3: H9-N1-C2-C3 -62°; C5-C6-O7-H19 55°; N1 on C2 equatorial; O7 on C6 equatorial | 2.41
- 4: H9-N1-C2-C3 -57°; C5-C6-O7-H19 -173°; N1 on C2 axial; O7 on C6 axial; hydrogen bond N1-H···O7 2.26 Å | 2.81
- 5: H9-N1-C2-C3 81°; C5-C6-O7-H19 58°; N1 on C2 axial; O7 on C6 axial; hydrogen bond N1-H···O7 2.20 Å | 3.62

## CC(=O)[C@@]1(C(C)C)Cc2nn[nH]c2[C@@H]1COc1cccc(Cl)c1

- 1: C1-C2-C4-C5 -101°; C2-C4-C5-C6 -58°; C13-C14-C15-O16 63°; C14-C15-O16-C17 -177°; C15-O16-C17-C18 -2° | 0.00
- 2: C1-C2-C4-C5 -98°; C2-C4-C5-C6 69°; C13-C14-C15-O16 -53°; C14-C15-O16-C17 -178°; C15-O16-C17-C18 180° | 0.13
- 3: C1-C2-C4-C5 65°; C2-C4-C5-C6 48°; C13-C14-C15-O16 62°; C14-C15-O16-C17 179°; C15-O16-C17-C18 -179° | 0.80
- 4: C1-C2-C4-C5 101°; C2-C4-C5-C6 67°; C13-C14-C15-O16 64°; C14-C15-O16-C17 178°; C15-O16-C17-C18 4° | 1.17

## C#CC[C@@H](C#N)CS

- 1: C2-C3-C4-C5 176°; C3-C4-C7-S8 -60°; C4-C7-S8-H15 -66° | 0.00
- 2: C2-C3-C4-C5 175°; C3-C4-C7-S8 174°; C4-C7-S8-H15 64° | 0.37
- 3: C2-C3-C4-C5 -69°; C3-C4-C7-S8 60°; C4-C7-S8-H15 -80° | 0.73
- 4: C2-C3-C4-C5 -180°; C3-C4-C7-S8 -58°; C4-C7-S8-H15 81° | 0.90
- 5: C2-C3-C4-C5 -65°; C3-C4-C7-S8 62°; C4-C7-S8-H15 71° | 1.15

15
C#CC[C@@H](C#N)CS conformer 1, 0.00 kcal/mol
C 1.943 -2.213 -0.433
C 1.608 -1.063 -0.304
C 1.162 0.315 -0.131
C -0.139 0.377 0.688
C -0.506 1.776 0.927
N -0.814 2.879 1.087
C -1.305 -0.368 0.028
S -1.776 0.255 -1.603
H 2.255 -3.221 -0.558
H 0.988 0.772 -1.105
H 1.933 0.894 0.375
H 0.041 -0.086 1.662
H -1.004 -1.402 -0.134
H -2.171 -0.363 0.686
H -2.215 1.449 -1.185

15
C#CC[C@@H](C#N)CS conformer 2, 0.37 kcal/mol
C -1.439 1.811 -1.964
C -0.697 1.603 -1.038
C 0.207 1.310 0.070
C 0.622 -0.174 0.077
C 1.614 -0.397 1.133
N 2.369 -0.577 1.991
C -0.581 -1.096 0.287
S -0.192 -2.854 0.140
H -2.090 2.009 -2.779
H 1.097 1.933 -0.008
H -0.275 1.554 1.018
H 1.091 -0.421 -0.876
H -1.311 -0.892 -0.494
H -1.048 -0.893 1.250
H 0.634 -2.915 1.192

15
C#CC[C@@H](C#N)CS conformer 3, 0.73 kcal/mol
C -1.072 -2.268 -0.644
C -0.429 -1.285 -0.909
C 0.347 -0.079 -1.182
C 0.111 1.023 -0.134
C -1.248 1.564 -0.255
N -2.323 1.985 -0.330
C 0.326 0.547 1.307
S 2.003 -0.053 1.627
H -1.650 -3.133 -0.428
H 0.099 0.306 -2.170
H 1.410 -0.319 -1.180
H 0.809 1.835 -0.344
H 0.172 1.378 1.991
H -0.392 -0.231 1.556
H 1.835 -1.269 1.096

15
C#CC[C@@H](C#N)CS conformer 4, 0.90 kcal/mol
C 1.056 0.456 -2.531
C 0.306 0.671 -1.613
C -0.580 0.897 -0.475
C 0.075 0.450 0.843
C -0.853 0.694 1.953
N -1.583 0.892 2.827
C 0.534 -1.013 0.826
S -0.773 -2.216 0.476
H 1.709 0.280 -3.350
H -0.839 1.953 -0.407
H -1.509 0.344 -0.613
H 0.958 1.068 1.018
H 0.929 -1.281 1.804
H 1.329 -1.127 0.095
H -0.757 -2.067 -0.854